**Calculated enthalpies of isomers (isolated molecules, 298.15 K)**

C10H12N2O3 (±1 kJ/mol):

isomer	ΔH relative to the lowest isomer listed (kJ/mol)
CN(/C=C/O)Cc1ccc([N+](=O)[O-])cc1	16.3
CN(/C=C\O)Cc1ccc([N+](=O)[O-])cc1	0.0

C11H14O3 (±1 kJ/mol):

isomer	ΔH relative to the lowest isomer listed (kJ/mol)
COCO/C=C/c1ccc(OC)cc1	4.4
COCO/C=C\c1ccc(OC)cc1	0.0

C11H12N4O3S (±1.2 kJ/mol):

isomer	ΔH relative to the lowest isomer listed (kJ/mol)
COc1ncc(/N=C\c2ccc(S(C)(=O)=O)nc2)[nH]1	26.4
COc1ncc(/N=C/c2ccc(S(C)(=O)=O)nc2)[nH]1	0.0

C11H13FN2O3 (±3 kJ/mol):

isomer	ΔH relative to the lowest isomer listed (kJ/mol)
C/C=C/c1cc(CCOC)nc([N+](=O)[O-])c1F	434.2
CC(=O)N/C(=N\O)c1c(C)cc(F)cc1CO	141.0
COC(=O)[C@H](N)C(=O)NCc1ccc(F)cc1	0.0

C7H9NO3 (±0.9 kJ/mol):

isomer	ΔH relative to the lowest isomer listed (kJ/mol)
O=C[C@H](/C=C\[N+](=O)[O-])C1CC1	4.1
O=C[C@H](/C=C/[N+](=O)[O-])C1CC1	0.0

C15H15NS2 (±1.2 kJ/mol):

isomer	ΔH relative to the lowest isomer listed (kJ/mol)
C(=N/c1ccccc1)/[C@H]1CCCc2cscc2S1	10.3
C(=N\c1ccccc1)/[C@H]1CCCc2cscc2S1	0.0

C6H12F2OSi (±1.9 kJ/mol):

isomer	ΔH relative to the lowest isomer listed (kJ/mol)
FC(F)[SiH2]OCC1CCC1	187.3
C[Si](C)(C)[C@H]1O[C@@H]1C(F)F	171.1
C[Si](C)(C)O/C=C/C(F)F	0.0

C10H12O2 (±0.9 kJ/mol):

isomer	ΔH relative to the lowest isomer listed (kJ/mol)
C#CC/C=C\[C@H]1C[C@H]1C(=O)OC	8.7
C#CC/C=C\[C@H]1C[C@@H]1C(=O)OC	3.0
C#CC/C=C/[C@H]1C[C@H]1C(=O)OC	2.0
C#CC/C=C/[C@H]1C[C@@H]1C(=O)OC	0.0